Calculated bond dissociation enthalpy by substituent (gas phase, 298.15 K, ±0.6 kcal/mol)

| substituent | molecule | product | bond dissociation enthalpy (kcal/mol) |
| --- | --- | --- | --- |
| H | COCc1ccco1 | CO[CH]c1ccco1 + [H] | 83.5 |
| methoxy | COCOCc1ccco1 | COCO[CH]c1ccco1 + [H] | 84.1 |
| phenoxy | c1ccc(OCOCc2ccco2)cc1 | [CH](OCOc1ccccc1)c1ccco1 + [H] | 85.1 |
| methoxycarbonyl | COC(=O)COCc1ccco1 | COC(=O)CO[CH]c1ccco1 + [H] | 85.3 |
| nitro | O=[N+]([O-])COCc1ccco1 | O=[N+]([O-])CO[CH]c1ccco1 + [H] | 87.0 |
| cyano | N#CCOCc1ccco1 | N#CCO[CH]c1ccco1 + [H] | 87.4 |

| substituent | molecule | product | bond dissociation enthalpy (kcal/mol) |
| --- | --- | --- | --- |
| 2-furyl | CC(Nc1ccco1)C(=O)O | C[CH]C(=O)O + [NH]c1ccco1 | 54.6 |
| ethynyl | C#CNC(C)C(=O)O | C#C[NH] + C[CH]C(=O)O | 62.1 |
| 4-methoxyphenyl | COc1ccc(NC(C)C(=O)O)cc1 | COc1ccc([NH])cc1 + C[CH]C(=O)O | 62.8 |
| 4-pyridyl | CC(Nc1ccncc1)C(=O)O | C[CH]C(=O)O + [NH]c1ccncc1 | 71.2 |
| H | CC(N)C(=O)O | C[CH]C(=O)O + [NH2] | 79.6 |
| methoxycarbonyl | COC(=O)NC(C)C(=O)O | COC([NH])=O + C[CH]C(=O)O | 89.4 |

| substituent | molecule | product | bond dissociation enthalpy (kcal/mol) |
| --- | --- | --- | --- |
| propynyl | CC#CBC[N+](=O)[O-] | CC#C[B]C[N+](=O)[O-] + [H] | 101.9 |
| 4-nitrophenyl | O=[N+]([O-])CBc1ccc([N+](=O)[O-])cc1 | O=[N+]([O-])C[B]c1ccc([N+](=O)[O-])cc1 + [H] | 105.0 |
| 4-pyridyl | O=[N+]([O-])CBc1ccncc1 | O=[N+]([O-])C[B]c1ccncc1 + [H] | 105.1 |
| H | BC[N+](=O)[O-] | [BH]C[N+](=O)[O-] + [H] | 105.7 |
| methoxymethyl | COCBC[N+](=O)[O-] | COC[B]C[N+](=O)[O-] + [H] | 106.4 |
| dimethylamino | CN(C)BC[N+](=O)[O-] | CN(C)[B]C[N+](=O)[O-] + [H] | 106.8 |